Reaction enthalpies from bond strengths (calculated, isolated molecules, 298.15 K, bond dissociation enthalpies in kJ/mol, from a machine-learned potential, ±2 kJ/mol)

COCN(C)C(=O)CCN + BrBr → COCN(C)C(=O)CBr + NCBr
Broken: C-C in COCN(C)C(=O)CCN 339, Br-Br in BrBr 192
Formed: C-Br in COCN(C)C(=O)CBr 272, C-Br in NCBr 285
ΔH = 531 - 557 = -26 kJ/mol

COCN(C)C(=O)CCO + C → CCOC + CNC(=O)CCO
Broken: C-N in COCN(C)C(=O)CCO 382, C-H in C 438
Formed: C-C in CCOC 365, N-H in CNC(=O)CCO 451
ΔH = 820 - 816 = 4 kJ/mol